# Calculated electron affinities of radicals (gas phase, 298.15 K, machine-learned potential, ±0.5 kcal/mol)

{"radical": "CCc1cc(C[NH])no1", "anion": "CCc1cc(C[NH-])no1", "electron_affinity_kcal_per_mol": 26.1}
{"radical": "[CH2]C(=O)c1cc(O)on1", "anion": "[CH2-]C(=O)c1cc(O)on1", "electron_affinity_kcal_per_mol": 50.7}
{"radical": "[CH2]C(=O)c1ccon1", "anion": "[CH2-]C(=O)c1ccon1", "electron_affinity_kcal_per_mol": 50.9}
{"radical": "[CH2]C(=O)c1cc(S)on1", "anion": "[CH2-]C(=O)c1cc(S)on1", "electron_affinity_kcal_per_mol": 53.4}
{"radical": "[CH2]C(=O)Oc1ccon1", "anion": "[CH2-]C(=O)Oc1ccon1", "electron_affinity_kcal_per_mol": 56.1}
{"radical": "CC(C)c1cc([O])no1", "anion": "CC(C)c1cc([O-])no1", "electron_affinity_kcal_per_mol": 59.5}
{"radical": "CC(=O)c1cc([O])on1", "anion": "CC(=O)c1cc([O-])on1", "electron_affinity_kcal_per_mol": 70.8}
{"radical": "CC(=O)c1cc([S])on1", "anion": "CC(=O)c1cc([S-])on1", "electron_affinity_kcal_per_mol": 71.9}